Reaction energies, computed (isolated molecules, 298.15 K, machine-learned potential, ±3 kJ/mol)

| reaction | heat of reaction (kJ/mol) | ΔG (kJ/mol) |
| --- | --- | --- |
| N#CCNC(=O)OCS + O -> NC(=O)CNC(=O)OCS | -94.1 | -45.3 |
| N#CCNC(=O)OCS + C -> C#N + CCNC(=O)OCS | 17.3 | 14.8 |